# Calculated conformers (isolated molecules, atoms numbered as in the SMILES, hydrogens last, machine-learned potential, ±0.1 kcal/mol)

## O/N=C\Nc1ncc(C(F)(F)S)cn1

conformer: shape, ΔE (kcal/mol)
- 1: H15-O1-N2-C3 -180°; N2-C3-N4-C5 180°; C3-N4-C5-N6 1°; C7-C8-C9-F10 -151°; C8-C9-S12-H19 -180°, 0.00
- 2: H15-O1-N2-C3 -180°; N2-C3-N4-C5 179°; C3-N4-C5-N6 -180°; C7-C8-C9-F10 -171°; C8-C9-S12-H19 47°, 0.97

## CC(=O)Oc1cscc1CO

- 1: C1-C2-O4-C5 -177°; C2-O4-C5-C6 117°; C8-C9-C10-O11 -80°; C9-C10-O11-H19 -56°; hydrogen bond O11-H···O3 2.02 Å, 0.00
- 2: C1-C2-O4-C5 172°; C2-O4-C5-C6 98°; C8-C9-C10-O11 -127°; C9-C10-O11-H19 41°, 0.99
- 3: C1-C2-O4-C5 -179°; C2-O4-C5-C6 -12°; C8-C9-C10-O11 107°; C9-C10-O11-H19 -53°, 2.03
- 4: C1-C2-O4-C5 178°; C2-O4-C5-C6 -3°; C8-C9-C10-O11 1°; C9-C10-O11-H19 -178°, 2.53
- 5: C1-C2-O4-C5 171°; C2-O4-C5-C6 130°; C8-C9-C10-O11 138°; C9-C10-O11-H19 173°, 2.82